## Calculated electron affinities of radicals (gas phase, 298.15 K, machine-learned potential, ±2 kJ/mol)

radical: anion; electron affinity (kJ/mol)
[CH2]C(=O)C(C)(C)CCc1ccccc1: [CH2-]C(=O)C(C)(C)CCc1ccccc1; 204.9